A distorted molecule, calculated positions (Å) and forces (meV/Å, ±9). Atoms in the order of the SMILES, hydrogens last

C=CC/C=C\OCCN:

Energy above the relaxed shape: 425 meV

atom  x (Å)   y (Å)   z (Å)   Fx (meV/Å)  Fy (meV/Å)  Fz (meV/Å)
C1    0.296   -0.102  2.628   -15         -35         -29
C2    -0.861  0.384   2.179   18          27          15
C3    -1.832  -0.396  1.341   -12         -22         -6
C4    -2.052  0.251   0.001   0           2           -14
C5    -1.272  0.018   -1.054  -9          19          -5
O6    -0.255  -0.884  -1.005  3           -12         18
C7    0.755   -0.681  -1.986  13          10          19
C8    1.615   0.531   -1.666  134         48          -115
N9    2.258   0.508   -0.362  5318        387         -5569
H10   0.972   0.500   3.217   5           12          11
H11   0.590   -1.121  2.410   1           18          9
H12   -1.131  1.411   2.403   3           -7          -1
H13   -1.451  -1.408  1.206   -2          2           -2
H14   -2.788  -0.472  1.864   5           5           0
H15   -2.862  0.955   -0.128  3           -8          5
H16   -1.425  0.505   -2.012  -3          -3          7
H17   0.297   -0.579  -2.976  7           3           5
H18   1.355   -1.590  -1.973  3           -10         -6
H19   1.000   1.430   -1.722  -6          7           5
H20   2.380   0.624   -2.440  -53         4           10
H21   2.858   -0.304  -0.282  85          84          -90
H22   1.639   0.429   0.274   -5497       -532        5733

Bond to hydrogen, length, relaxed length, force on H away from its neighbour:
C1–H10 1.080 1.080 16
C1–H11 1.083 1.083 -18
C2–H12 1.085 1.085 -8
C3–H13 1.090 1.090 -2
C3–H14 1.092 1.092 -5
C4–H15 1.081 1.081 -8
C5–H16 1.086 1.086 -7
C7–H17 1.096 1.096 -7
C7–H18 1.089 1.089 10
C8–H19 1.091 1.091 9
C8–H20 1.092 1.092 -44
N9–H21 1.013 1.013 -24
N9–H22 0.891 1.013 7958